Interaction energies, calculated (isolated molecules, molecules kept rigid in the shapes that they have in contact, zero with the same shapes far apart, ±0.004 eV):

Oc1cc[nH]n1 and C=C, N···C

{"distance_angstrom": 2.91, "energy_ev": -0.069}
{"distance_angstrom": 3.11, "energy_ev": -0.148}
{"distance_angstrom": 3.31, "energy_ev": -0.166}
{"distance_angstrom": 3.51, "energy_ev": -0.156}
{"distance_angstrom": 3.71, "energy_ev": -0.135}
{"distance_angstrom": 4.01, "energy_ev": -0.102}
{"distance_angstrom": 4.31, "energy_ev": -0.074}
{"distance_angstrom": 4.81, "energy_ev": -0.043}
{"distance_angstrom": 5.31, "energy_ev": -0.026}
{"distance_angstrom": 6.31, "energy_ev": -0.010}
{"distance_angstrom": 7.31, "energy_ev": -0.005}
{"distance_angstrom": 9.31, "energy_ev": -0.002}

N[C@@H](O)CCO and CS, H···S

{"distance_angstrom": 2.01, "energy_ev": -0.137}
{"distance_angstrom": 2.21, "energy_ev": -0.277}
{"distance_angstrom": 2.41, "energy_ev": -0.309}
{"distance_angstrom": 2.61, "energy_ev": -0.291}
{"distance_angstrom": 2.81, "energy_ev": -0.255}
{"distance_angstrom": 3.11, "energy_ev": -0.197}
{"distance_angstrom": 3.41, "energy_ev": -0.147}
{"distance_angstrom": 3.91, "energy_ev": -0.091}
{"distance_angstrom": 4.41, "energy_ev": -0.058}
{"distance_angstrom": 5.41, "energy_ev": -0.026}
{"distance_angstrom": 6.41, "energy_ev": -0.013}
{"distance_angstrom": 8.41, "energy_ev": -0.005}